Conformers, computed (gas phase, atoms numbered as in the SMILES, hydrogens last, from a machine-learned potential, ±0.4 kJ/mol)

**C=CO[C@H](O)/C=C\C#CC**

conformer	shape	ΔE (kJ/mol)
1	C1-C2-O3-C4 9°; C2-O3-C4-O5 -73°; O3-C4-O5-H15 -66°; O3-C4-C6-C7 -130°	0.0
2	C1-C2-O3-C4 9°; C2-O3-C4-O5 -73°; O3-C4-O5-H15 -66°; O3-C4-C6-C7 -131°	0.0
3	C1-C2-O3-C4 -5°; C2-O3-C4-O5 -161°; O3-C4-O5-H15 56°; O3-C4-C6-C7 -127°	0.8
4	C1-C2-O3-C4 -3°; C2-O3-C4-O5 -74°; O3-C4-O5-H15 62°; O3-C4-C6-C7 -118°	1.6
5	C1-C2-O3-C4 -3°; C2-O3-C4-O5 -74°; O3-C4-O5-H15 60°; O3-C4-C6-C7 -113°	1.6

**C=CO[C@H](O)/C=C/C(F)(F)F**

conformer	shape	ΔE (kJ/mol)
1	C1-C2-O3-C4 9°; C2-O3-C4-O5 -72°; O3-C4-O5-H16 -65°; O3-C4-C6-C7 -2°; C6-C7-C8-F9 2°	0.0
2	C1-C2-O3-C4 179°; C2-O3-C4-O5 -66°; O3-C4-O5-H16 -58°; O3-C4-C6-C7 140°; C6-C7-C8-F9 -118°	2.8
3	C1-C2-O3-C4 -3°; C2-O3-C4-O5 -73°; O3-C4-O5-H16 62°; O3-C4-C6-C7 -10°; C6-C7-C8-F9 -120°	4.6
4	C1-C2-O3-C4 9°; C2-O3-C4-O5 -73°; O3-C4-O5-H16 -60°; O3-C4-C6-C7 -129°; C6-C7-C8-F9 -120°	4.8
5	C1-C2-O3-C4 -11°; C2-O3-C4-O5 -153°; O3-C4-O5-H16 -68°; O3-C4-C6-C7 4°; C6-C7-C8-F9 122°	7.2

**C=CO[C@H](O)/C=C\C(F)(F)F**

conformer	shape	ΔE (kJ/mol)
1	C1-C2-O3-C4 10°; C2-O3-C4-O5 -74°; O3-C4-O5-H16 -65°; O3-C4-C6-C7 -147°; C6-C7-C8-F9 105°	0.0
2	C1-C2-O3-C4 -3°; C2-O3-C4-O5 -75°; O3-C4-O5-H16 62°; O3-C4-C6-C7 -63°; C6-C7-C8-F9 -24°	0.9
3	C1-C2-O3-C4 -3°; C2-O3-C4-O5 -75°; O3-C4-O5-H16 64°; O3-C4-C6-C7 -138°; C6-C7-C8-F9 -28°	1.2
4	C1-C2-O3-C4 178°; C2-O3-C4-O5 -68°; O3-C4-O5-H16 -63°; O3-C4-C6-C7 -146°; C6-C7-C8-F9 -18°	2.0
5	C1-C2-O3-C4 -4°; C2-O3-C4-O5 -161°; O3-C4-O5-H16 60°; O3-C4-C6-C7 -131°; C6-C7-C8-F9 -130°	2.9

**C=CO[C@H](O)/C=C/[C@H]1CO1**

conformer	shape	ΔE (kJ/mol)
1	C1-C2-O3-C4 8°; C2-O3-C4-O5 -71°; O3-C4-O5-H15 -63°; O3-C4-C6-C7 140°; C6-C7-C8-C9 -70°	0.0
2	C1-C2-O3-C4 177°; C2-O3-C4-O5 -66°; O3-C4-O5-H15 -68°; O3-C4-C6-C7 -3°; C6-C7-C8-C9 -71°	0.5
3	C1-C2-O3-C4 172°; C2-O3-C4-O5 -66°; O3-C4-O5-H15 -61°; O3-C4-C6-C7 139°; C6-C7-C8-C9 -70°	1.6
4	C1-C2-O3-C4 9°; C2-O3-C4-O5 -72°; O3-C4-O5-H15 -68°; O3-C4-C6-C7 -127°; C6-C7-C8-C9 -69°	2.1
5	C1-C2-O3-C4 178°; C2-O3-C4-O5 -65°; O3-C4-O5-H15 -66°; O3-C4-C6-C7 -127°; C6-C7-C8-C9 -69°	3.7

**C=CO[C@H](O)/C=C\[C@@H]1CO1**

conformer	shape	ΔE (kJ/mol)
1	C1-C2-O3-C4 -174°; C2-O3-C4-O5 -61°; O3-C4-O5-H15 -64°; O3-C4-C6-C7 51°; C6-C7-C8-C9 110°; hydrogen bond O5-H···O10 1.88 Å	0.0
2	C1-C2-O3-C4 8°; C2-O3-C4-O5 -71°; O3-C4-O5-H15 -70°; O3-C4-C6-C7 -4°; C6-C7-C8-C9 -145°	3.2
3	C1-C2-O3-C4 -5°; C2-O3-C4-O5 -73°; O3-C4-O5-H15 65°; O3-C4-C6-C7 -81°; C6-C7-C8-C9 65°	3.6
4	C1-C2-O3-C4 172°; C2-O3-C4-O5 -66°; O3-C4-O5-H15 -68°; O3-C4-C6-C7 -7°; C6-C7-C8-C9 -145°	4.0
5	C1-C2-O3-C4 -179°; C2-O3-C4-O5 -66°; O3-C4-O5-H15 -67°; O3-C4-C6-C7 -139°; C6-C7-C8-C9 -55°	8.1

**C=CO[C@H](O)/C=C\CCl**

conformer	shape	ΔE (kJ/mol)
1	C1-C2-O3-C4 8°; C2-O3-C4-O5 -70°; O3-C4-O5-H14 -78°; O3-C4-C6-C7 166°; C6-C7-C8-Cl9 -104°	0.0
2	C1-C2-O3-C4 9°; C2-O3-C4-O5 -72°; O3-C4-O5-H14 -70°; O3-C4-C6-C7 -172°; C6-C7-C8-Cl9 120°	1.0
3	C1-C2-O3-C4 176°; C2-O3-C4-O5 -64°; O3-C4-O5-H14 -75°; O3-C4-C6-C7 160°; C6-C7-C8-Cl9 -102°	1.9
4	C1-C2-O3-C4 176°; C2-O3-C4-O5 -65°; O3-C4-O5-H14 -69°; O3-C4-C6-C7 -176°; C6-C7-C8-Cl9 121°	2.8